## Computed bonds broken and formed (gas phase, 298.15 K, bond dissociation enthalpies in kJ/mol, ±2 kJ/mol)

CC1C=C(C(N)=O)C1 + hydrogen chloride (Cl) -> chloromethane (CCl) + NC(=O)C1=CCC1; broken C-C in CC1C=C(C(N)=O)C1 328.8, Cl-H in hydrogen chloride (Cl) 431.1; formed C-Cl in chloromethane (CCl) 349.7, C-H in NC(=O)C1=CCC1 370.3; ΔH 759.9 - 720.0 = 39.9 kJ/mol

CC1C=CC1 + hydrogen ([H][H]) -> methane (C) + C1=CCC1; broken C-C in CC1C=CC1 338.4, H-H in hydrogen ([H][H]) 435.4; formed C-H in methane (C) 438.0, C-H in C1=CCC1 380.1; ΔH 773.8 - 818.1 = -44.3 kJ/mol

CCC1=CC(CC#N)C1 + hydrogen sulfide (S) -> CCC1=CC(S)C1 + acetonitrile (CC#N); broken C-C in CCC1=CC(CC#N)C1 318.2, S-H in hydrogen sulfide (S) 380.5; formed C-S in CCC1=CC(S)C1 282.7, C-H in acetonitrile (CC#N) 403.1; ΔH 698.7 - 685.8 = 12.9 kJ/mol

CCC1C=C(C(F)(F)F)C1 + methane (C) -> ethane (CC) + CC1C=C(C(F)(F)F)C1; broken C-C in CCC1C=C(C(F)(F)F)C1 374.3, C-H in methane (C) 438.0; formed C-C in ethane (CC) 376.5, C-H in CC1C=C(C(F)(F)F)C1 423.5; ΔH 812.3 - 800.0 = 12.3 kJ/mol

CN(C)C1=CC(c2ccccc2)C1 + chloromethane (CCl) -> Cc1ccc(C2C=C(N(C)C)C2)cc1 + hydrogen chloride (Cl); broken C-H in CN(C)C1=CC(c2ccccc2)C1 471.6, C-Cl in chloromethane (CCl) 349.7; formed C-C in Cc1ccc(C2C=C(N(C)C)C2)cc1 431.1, H-Cl in hydrogen chloride (Cl) 431.1; ΔH 821.3 - 862.2 = -40.9 kJ/mol